**Calculated geometry and vibrations (isolated molecules, Å, at the energy minimum)**

NS(=O)(=O)[C@@H]1OCCC[C@@H]1S(=O)(=O)c1ccnnn1, C8H12N4O5S2

Vibrational wavenumbers, cm⁻¹: 33, 50, 65, 92, 100, 140, 149, 161, 187, 226, 234, 269, 286, 293, 307, 324, 340, 364, 376, 390, 456, 462, 504, 506, 528, 532, 574, 607, 665, 681, 733, 750, 775, 798, 807, 864, 868, 886, 913, 922, 951, 967, 1008, 1010, 1013, 1066, 1083, 1092, 1120, 1134, 1136, 1148, 1171, 1188, 1201, 1217, 1242, 1284, 1290, 1306, 1314, 1340, 1364, 1365, 1379, 1395, 1415, 1416, 1418, 1486, 1493, 1511, 1573, 1591, 1607, 2990, 3005, 3042, 3056, 3092, 3107, 3130, 3134, 3208, 3232, 3493, 3617
Zero-point energy: 602 kJ/mol
Entropy at 298.15 K (vibrations below 60 cm^-1 counted as 60): 549.9 J/(mol K)
Rotational constants (GHz): 0.519, 0.297, 0.231

31
C8H12N4O5S2
N -1.6409 2.4362 -0.5626
O 0.9206 1.5631 0.4070
O 2.2955 -0.3707 1.1060
H -0.5084 -1.6538 3.7160
H -0.8345 -2.5824 1.4587
C 2.2274 1.0699 -2.1725
O -3.2481 0.7646 -1.3578
C 1.8519 -0.0221 -1.4216
C -0.1757 -0.8990 0.3482
O -1.7617 0.5553 1.5198
H -2.0155 0.3732 3.5092
H 0.3221 -0.2479 3.0587
C -0.1052 -1.7809 1.6017
S 1.2789 0.1776 0.2619
C -0.4541 -0.9870 2.8552
C 2.7231 0.7391 -3.4177
H -2.3732 2.7235 0.0720
H -2.2878 -0.9639 0.2355
H -0.7135 2.5611 -0.1697
C -1.7853 -0.2854 2.6765
H 2.1233 2.0820 -1.8141
S -1.8638 0.9137 -1.0600
C -1.5262 -0.1811 0.3553
H -0.0910 -1.5140 -0.5484
N 2.8081 -0.5273 -3.8419
O -0.8560 0.6092 -2.0282
N 2.4094 -1.5132 -3.0632
H 3.0610 1.4844 -4.1229
H -2.5966 -1.0144 2.5675
H 0.8783 -2.2360 1.6790
N 1.9379 -1.2739 -1.8475

NS(=O)(=O)[C@@H]1OCCC[C@H]1S(=O)(=O)c1ccnnn1, C8H12N4O5S2

Vibrational wavenumbers, cm⁻¹: 26, 27, 48, 63, 79, 133, 147, 156, 175, 203, 230, 234, 256, 282, 292, 319, 324, 352, 366, 381, 447, 478, 494, 502, 525, 548, 568, 580, 654, 677, 720, 726, 768, 799, 822, 842, 871, 886, 895, 906, 927, 944, 1006, 1014, 1021, 1061, 1081, 1089, 1093, 1124, 1137, 1167, 1176, 1203, 1210, 1228, 1247, 1275, 1304, 1317, 1327, 1349, 1362, 1380, 1388, 1406, 1417, 1418, 1434, 1487, 1494, 1520, 1572, 1586, 1595, 3052, 3064, 3068, 3069, 3081, 3098, 3123, 3137, 3206, 3226, 3536, 3654
Zero-point energy: 601 kJ/mol
Entropy at 298.15 K (vibrations below 60 cm^-1 counted as 60): 563.1 J/(mol K)
Rotational constants (GHz): 0.642, 0.211, 0.193

31
C8H12N4O5S2
H 0.0361 1.9197 -0.9555
H 1.6756 -0.6587 1.4895
C 1.5727 0.0919 0.7041
H 3.0429 -0.0339 -2.2140
H -5.3664 -2.1642 -0.6260
C 0.9146 0.3190 -2.1034
N -4.0791 0.2882 1.0672
H 2.5932 1.4916 -1.4249
C -3.2416 -1.9283 -0.3024
O -0.3212 -1.9904 1.6636
H 4.2349 1.2126 1.2076
H -2.8878 -2.7826 -0.8590
N -4.9698 -0.4944 0.4908
S 2.0677 1.6383 1.5229
O 2.4652 -0.2546 -0.3089
O 2.0842 2.6736 0.5393
C -4.5726 -1.5825 -0.1799
O 1.2881 1.7420 2.7109
S -0.6247 -1.4354 0.3802
H -0.4414 0.7414 1.0630
C 0.1038 0.2005 0.2853
N 3.6100 1.3931 1.9801
H 0.8415 0.8970 -3.0249
N -2.7844 0.0032 1.0193
C 2.3202 0.4448 -1.5592
C -2.3808 -1.0728 0.3552
C -0.0925 0.8447 -1.0866
H 0.7066 -0.7232 -2.3371
H -1.1158 0.6824 -1.4288
O -0.3797 -2.1979 -0.8087
H 3.7005 0.7348 2.7401

NS(=O)(=O)[C@@H]1S[C@@H](NO)[C@@H](C(=O)O)[C@@]2(O)CCO[C@]12CCCO, C11H20N2O8S2

Vibrational wavenumbers, cm⁻¹: 26, 39, 48, 62, 72, 82, 102, 116, 136, 142, 152, 163, 179, 191, 200, 210, 215, 250, 259, 261, 291, 302, 305, 325, 338, 352, 371, 378, 403, 409, 425, 457, 477, 512, 525, 531, 556, 574, 606, 624, 632, 647, 678, 711, 739, 755, 772, 783, 809, 831, 842, 880, 881, 913, 916, 952, 972, 1005, 1027, 1043, 1060, 1066, 1069, 1085, 1096, 1111, 1118, 1130, 1162, 1164, 1178, 1188, 1196, 1201, 1216, 1228, 1242, 1254, 1261, 1275, 1284, 1306, 1311, 1314, 1324, 1338, 1341, 1350, 1381, 1389, 1399, 1406, 1413, 1424, 1464, 1495, 1499, 1504, 1517, 1530, 1534, 1560, 1805, 2994, 3031, 3052, 3054, 3058, 3060, 3085, 3097, 3109, 3118, 3126, 3135, 3173, 3495, 3514, 3600, 3642, 3696, 3758, 3859
Zero-point energy: 899 kJ/mol
Entropy at 298.15 K (vibrations below 60 cm^-1 counted as 60): 672.0 J/(mol K)
Rotational constants (GHz): 0.250, 0.229, 0.172

43
C11H20N2O8S2
H 1.9288 -0.3572 0.9235
H 0.0405 -0.2135 -3.5787
H 1.6909 2.3746 -1.1152
H -1.4660 -2.7391 0.6651
H -2.9979 -1.1352 -0.1483
H -0.2747 -2.3873 -1.2535
O 2.8131 -2.9189 0.9436
C 0.2871 1.3298 0.1535
C -1.4056 0.3487 -2.0328
H -1.2179 -3.2763 3.2137
N -2.4505 -2.0751 2.3187
C -1.0886 -0.5944 -0.8753
H 0.7231 3.9788 0.5410
S 0.1236 -1.4204 1.9297
H 0.0906 1.2207 1.2215
H -3.4665 2.0952 0.7864
H 2.6943 -1.3057 -1.9701
C 1.1244 -0.9583 0.4978
H 3.9557 -2.1750 -1.2085
H 0.2178 1.4598 -3.0066
C -2.0824 -0.7352 0.2962
C -0.0304 0.4396 -2.7135
O 0.9539 -0.0216 -1.7594
H 1.5556 3.1035 1.8346
O -2.3372 0.7493 2.1972
H 2.8428 4.8430 1.0285
O -1.0528 -1.8625 -1.5011
S 2.0467 -2.3731 -0.1254
H -1.7740 1.3178 -1.7174
C -1.5483 -1.8171 1.2322
H 2.4569 1.5046 0.1905
C 1.5818 2.1047 -0.0655
O 2.7969 4.0640 0.4728
C -2.5063 0.5166 1.0282
H -2.3911 -1.3452 3.0215
C 1.5996 3.3636 0.7723
H -0.5390 1.9092 -0.2577
O -2.1454 -3.3137 2.9420
N 3.1126 -1.6274 -1.1070
O -3.1824 1.3620 0.2245
O 1.1451 -3.2387 -0.8384
H -2.1475 -0.1170 -2.6755
C 0.3226 -0.0778 -0.4853

NS(=O)(=O)[C@@H]1S[C@@H](NO)[C@@H](C(=O)O)[C@]2(O)CCO[C@@]12CCCO, C11H20N2O8S2

Vibrational wavenumbers, cm⁻¹: 30, 31, 37, 54, 66, 83, 95, 109, 125, 138, 159, 168, 181, 200, 213, 231, 239, 248, 258, 263, 275, 296, 304, 321, 332, 335, 361, 364, 411, 414, 447, 471, 480, 504, 515, 530, 554, 588, 603, 640, 665, 703, 715, 728, 755, 759, 793, 807, 816, 828, 856, 885, 893, 907, 923, 925, 964, 974, 989, 1025, 1030, 1044, 1064, 1083, 1089, 1097, 1108, 1130, 1133, 1145, 1153, 1181, 1192, 1201, 1208, 1214, 1237, 1244, 1265, 1275, 1283, 1309, 1312, 1330, 1336, 1348, 1363, 1379, 1386, 1392, 1407, 1412, 1413, 1422, 1438, 1479, 1492, 1506, 1515, 1517, 1527, 1614, 1782, 3029, 3033, 3041, 3063, 3068, 3078, 3102, 3107, 3108, 3109, 3116, 3127, 3137, 3483, 3490, 3611, 3752, 3760, 3820, 3849
Zero-point energy: 900 kJ/mol
Entropy at 298.15 K (vibrations below 60 cm^-1 counted as 60): 672.1 J/(mol K)
Rotational constants (GHz): 0.282, 0.212, 0.161

43
C11H20N2O8S2
H 0.4807 1.9068 -3.8020
S 1.1608 -1.8636 -1.2305
H -4.8670 -0.3883 -0.5169
H -0.9534 0.9638 2.1014
H -1.6734 2.7821 0.7175
O 1.8458 1.3436 0.3246
O 4.1628 -2.1678 -0.3296
H -0.0050 3.3336 0.4487
S -0.0895 -0.1415 -3.2269
C -0.1367 1.5017 1.6220
H -0.8406 1.8911 -2.7693
C -0.6476 2.4614 0.5402
C 1.1947 -0.7515 1.3472
H -2.8190 0.3611 -1.5705
H 3.7895 -0.7787 0.9634
H -3.7619 -1.7570 -0.6141
C 2.0231 -1.5966 0.3436
O 0.9013 -0.5728 -4.1552
O 1.9038 -1.5960 3.4394
H -2.9309 1.1003 0.0218
O -1.3492 -0.8012 -3.1283
H 2.4385 1.4255 1.0811
H -1.3545 -1.4248 -0.6556
C 2.0041 -0.5544 2.6065
O -3.9994 -1.0383 1.2541
H 0.4485 2.0132 2.3829
O -0.5850 1.7491 -0.7113
H 4.2777 -2.0007 -1.2687
H -4.3691 -0.2590 1.6719
H 2.1028 -2.6102 0.7482
N 3.3565 -1.0611 0.0893
C -2.7801 0.1532 -0.5021
O 2.7018 0.4060 2.8421
H 1.5620 0.4630 -1.6914
C 0.6663 -0.1493 -1.5957
C -1.4413 -0.4747 -0.1332
C -3.9191 -0.7857 -0.1473
C -0.1990 0.3958 -0.4508
H 0.3314 -1.3615 1.6071
C 0.7345 0.5827 0.7684
H 2.4823 -1.4163 4.1932
H -1.4739 -0.7143 0.9293
N -0.3734 1.4313 -3.5444

NS(=O)(=O)[C@@H]1S[C@@H](OCc2ncccn2)[C@H]1C(=O)F, C9H10FN3O4S2

Vibrational wavenumbers, cm⁻¹: 5, 20, 27, 45, 66, 73, 91, 105, 142, 157, 183, 198, 222, 288, 310, 311, 344, 385, 405, 412, 445, 489, 510, 529, 550, 566, 616, 636, 640, 652, 728, 761, 770, 808, 820, 860, 879, 888, 922, 976, 1006, 1008, 1014, 1016, 1039, 1081, 1093, 1096, 1123, 1134, 1146, 1156, 1194, 1203, 1220, 1238, 1269, 1291, 1306, 1331, 1374, 1384, 1403, 1421, 1470, 1474, 1494, 1590, 1613, 1620, 1898, 3043, 3100, 3117, 3128, 3159, 3181, 3184, 3222, 3541, 3658
Zero-point energy: 538 kJ/mol
Entropy at 298.15 K (vibrations below 60 cm^-1 counted as 60): 581.2 J/(mol K)
Rotational constants (GHz): 0.666, 0.169, 0.151

29
C9H10FN3O4S2
O -1.5227 1.6309 2.6759
H 0.7752 -0.4228 2.1497
N 0.3684 2.0979 -3.1954
C 1.4825 2.2729 -3.9077
C 2.4364 1.2769 -4.0494
O -0.7784 0.8176 -0.4112
C -1.2434 -1.1747 1.8881
H -2.0753 -1.6925 4.9360
H -1.4467 -0.3016 -2.0088
C -0.5197 1.2641 2.1728
H -1.7536 1.4580 -2.0469
S -0.9065 -2.3724 3.1558
H -2.2411 -0.7788 2.0653
H 3.3331 1.4287 -4.6299
H -0.4084 -1.5397 5.1482
N 1.0648 -0.1304 -2.7045
O 0.4888 -2.6734 3.1516
H 1.6061 3.2407 -4.3757
C -0.1643 -0.1113 1.6949
H 2.8668 -0.7581 -3.4756
F 0.5105 2.1061 1.9713
H 0.9212 -0.3510 -0.2591
C -1.0288 0.6877 -1.8073
N -1.1855 -1.4857 4.5066
C 2.1763 0.0728 -3.4139
C -0.0729 -0.2383 0.1629
C 0.2146 0.8998 -2.6271
O -1.8998 -3.3876 3.0290
S -0.9976 -1.8360 0.2044